Bond dissociation enthalpies (calculated, isolated molecules, 298.15 K, ±2 kJ/mol):

COc1ccc(-c2ccc(CC(C)=O)s2)cc1

bond: radicals formed | bond dissociation enthalpy (kJ/mol)
- C-C: COc1cc[c]cc1 + CC(=O)Cc1cc[c]s1 | 521
- C-H: COc1ccc(-c2c[c]c(CC(C)=O)s2)cc1 + [H] | 482
- C-H: COc1ccc(-c2[c]cc(CC(C)=O)s2)cc1 + [H] | 481
- C-H: COc1[c]cc(-c2ccc(CC(C)=O)s2)cc1 + [H] | 472
- C-H: COc1c[c]c(-c2ccc(CC(C)=O)s2)cc1 + [H] | 471
- C-O: C[O] + CC(=O)Cc1ccc(-c2cc[c]cc2)s1 | 428
- C-C: COc1ccc(-c2cc[c]s2)cc1 + [CH2]C(C)=O | 426
- C-H: [CH2]Oc1ccc(-c2ccc(CC(C)=O)s2)cc1 + [H] | 409
- C-H: [CH2]C(=O)Cc1ccc(-c2ccc(OC)cc2)s1 + [H] | 402
- C-C: COc1ccc(-c2ccc(C[C]=O)s2)cc1 + [CH3] | 356
- C-H: COc1ccc(-c2ccc([CH]C(C)=O)s2)cc1 + [H] | 326
- C-C: [CH2]c1ccc(-c2ccc(OC)cc2)s1 + C[C]=O | 278
- C-O: [CH3] + CC(=O)Cc1ccc(-c2ccc([O])cc2)s1 | 257

COc1ccc(-c2cccs2)s1

- C-C: COc1cc[c]s1 + [c]1cccs1 | 539
- C-H: COc1ccc(-c2cc[c]s2)s1 + [H] | 493
- C-H: COc1[c]cc(-c2cccs2)s1 + [H] | 487
- C-H: COc1ccc(-c2[c]ccs2)s1 + [H] | 483
- C-H: COc1ccc(-c2c[c]cs2)s1 + [H] | 483
- C-H: COc1c[c]c(-c2cccs2)s1 + [H] | 482
- C-O: C[O] + [c]1ccc(-c2cccs2)s1 | 429
- C-H: [CH2]Oc1ccc(-c2cccs2)s1 + [H] | 411
- C-O: [CH3] + [O]c1ccc(-c2cccs2)s1 | 186

COc1ccc(C2CC2)s1

- C-C: COc1cc[c]s1 + [CH]1CC1 | 491
- C-H: COc1[c]cc(C2CC2)s1 + [H] | 485
- C-H: COc1c[c]c(C2CC2)s1 + [H] | 481
- C-H: COc1ccc(C2[CH]C2)s1 + [H] | 455
- C-O: C[O] + [c]1ccc(C2CC2)s1 | 427
- C-H: [CH2]Oc1ccc(C2CC2)s1 + [H] | 411
- C-H: COc1ccc([C]2CC2)s1 + [H] | 394
- C-O: [CH3] + [O]c1ccc(C2CC2)s1 | 198

COc1ccc(CN)s1

- C-H: COc1[c]cc(CN)s1 + [H] | 485
- C-H: COc1c[c]c(CN)s1 + [H] | 480
- C-O: C[O] + NCc1cc[c]s1 | 427
- N-H: COc1ccc(C[NH])s1 + [H] | 422
- C-C: COc1cc[c]s1 + [CH2]N | 421
- C-H: [CH2]Oc1ccc(CN)s1 + [H] | 410
- C-H: COc1ccc([CH]N)s1 + [H] | 334
- C-N: [CH2]c1ccc(OC)s1 + [NH2] | 292
- C-O: [CH3] + NCc1ccc([O])s1 | 203

COc1ccc(NC(C)=O)s1

- C-H: COc1[c]cc(NC(C)=O)s1 + [H] | 486
- C-H: COc1c[c]c(NC(C)=O)s1 + [H] | 484
- C-N: COc1cc[c]s1 + CC([NH])=O | 468
- C-O: C[O] + CC(=O)Nc1cc[c]s1 | 426
- C-H: [CH2]Oc1ccc(NC(C)=O)s1 + [H] | 410
- C-H: [CH2]C(=O)Nc1ccc(OC)s1 + [H] | 408
- C-C: COc1ccc(N[C]=O)s1 + [CH3] | 376
- N-H: COc1ccc([N]C(C)=O)s1 + [H] | 333
- C-N: COc1ccc([NH])s1 + C[C]=O | 300
- C-O: [CH3] + CC(=O)Nc1ccc([O])s1 | 190

COc1ccc(OC(C)=O)s1

- C-H: COc1[c]cc(OC(C)=O)s1 + [H] | 485
- C-H: COc1c[c]c(OC(C)=O)s1 + [H] | 485
- C-O: C[O] + CC(=O)Oc1cc[c]s1 | 426
- C-O: COc1cc[c]s1 + CC([O])=O | 416
- C-H: [CH2]Oc1ccc(OC(C)=O)s1 + [H] | 412
- C-H: [CH2]C(=O)Oc1ccc(OC)s1 + [H] | 410
- C-C: COc1ccc(O[C]=O)s1 + [CH3] | 390
- C-O: COc1ccc([O])s1 + C[C]=O | 227
- C-O: [CH3] + CC(=O)Oc1ccc([O])s1 | 196

COc1cccs1

- C-H: COc1cc[c]s1 + [H] | 493
- C-H: COc1[c]ccs1 + [H] | 486
- C-H: COc1c[c]cs1 + [H] | 481
- C-O: C[O] + [c]1cccs1 | 428
- C-H: [CH2]Oc1cccs1 + [H] | 411
- C-O: [CH3] + [O]c1cccs1 | 208

CP(C)c1ccc(CC(=O)O)s1

- C-H: CP(C)c1[c]cc(CC(=O)O)s1 + [H] | 483
- C-H: CP(C)c1c[c]c(CC(=O)O)s1 + [H] | 483
- O-H: CP(C)c1ccc(CC([O])=O)s1 + [H] | 457
- C-O: CP(C)c1ccc(C[C]=O)s1 + [OH] | 455
- C-C: CP(C)c1cc[c]s1 + [CH2]C(=O)O | 423
- C-H: [CH2]P(C)c1ccc(CC(=O)O)s1 + [H] | 409
- C-P: C[P]C + O=C(O)Cc1cc[c]s1 | 391
- C-H: CP(C)c1ccc([CH]C(=O)O)s1 + [H] | 336
- C-C: [CH2]c1ccc(P(C)C)s1 + O=[C]O | 317
- C-P: [CH3] + C[P]c1ccc(CC(=O)O)s1 | 291